Deprotonation enthalpy by substituent (calculated, gas phase, 298.15 K, ±0.5 kcal/mol)

substituent	molecule	product	deprotonation enthalpy (kcal/mol)
cyclopropyl	c1c[nH]c(C2CC2)c1	c1c[n-]c(C2CC2)c1	356.5
methylthio	CSc1ccc[nH]1	CSc1ccc[n-]1	352.3
4-aminophenyl	Nc1ccc(-c2ccc[nH]2)cc1	Nc1ccc(-c2ccc[n-]2)cc1	351.8
2-oxopropyl	CC(=O)Cc1ccc[nH]1	CC(=O)Cc1ccc[n-]1	350.4
methyl	Cc1ccc[nH]1	Cc1ccc[n-]1	359.5
2-thienyl	c1c[nH]c(-c2cccs2)c1	c1c[n-]c(-c2cccs2)c1	347.4
aminomethyl	NCc1ccc[nH]1	NCc1ccc[n-]1	355.7
phenoxy	c1ccc(Oc2ccc[nH]2)cc1	c1ccc(Oc2ccc[n-]2)cc1	347.0
H	pyrrole, c1cc[nH]c1	c1cc[n-]c1	359.3
methoxymethyl	COCc1ccc[nH]1	COCc1ccc[n-]1	354.3
4-pyridyl	c1c[nH]c(-c2ccncc2)c1	c1c[n-]c(-c2ccncc2)c1	342.3
4-(trifluoromethyl)phenyl	FC(F)(F)c1ccc(-c2ccc[nH]2)cc1	FC(F)(F)c1ccc(-c2ccc[n-]2)cc1	341.1
phenyl	c1ccc(-c2ccc[nH]2)cc1	c1ccc(-c2ccc[n-]2)cc1	348.9
chloro	Clc1ccc[nH]1	Clc1ccc[n-]1	347.4
methylsulfinyl	CS(=O)c1ccc[nH]1	CS(=O)c1ccc[n-]1	343.2
hydroxy	Oc1ccc[nH]1	Oc1ccc[n-]1	352.5
hydroxymethyl	OCc1ccc[nH]1	OCc1ccc[n-]1	351.1
allyl	C=CCc1ccc[nH]1	C=CCc1ccc[n-]1	357.2
trifluoromethoxy	FC(F)(F)Oc1ccc[nH]1	FC(F)(F)Oc1ccc[n-]1	343.0
tert-butyl	CC(C)(C)c1ccc[nH]1	CC(C)(C)c1ccc[n-]1	356.0
trimethylsilyl	C[Si](C)(C)c1ccc[nH]1	C[Si](C)(C)c1ccc[n-]1	354.3
nitro	O=[N+]([O-])c1ccc[nH]1	O=[N+]([O-])c1ccc[n-]1	336.4
vinyl	C=Cc1ccc[nH]1	C=Cc1ccc[n-]1	353.4
ethyl	CCc1ccc[nH]1	CCc1ccc[n-]1	358.1
mercapto	Sc1ccc[nH]1	Sc1ccc[n-]1	351.2
benzyl	c1ccc(Cc2ccc[nH]2)cc1	c1ccc(Cc2ccc[n-]2)cc1	354.5
bromo	Brc1ccc[nH]1	Brc1ccc[n-]1	346.4
dimethylphosphino	CP(C)c1ccc[nH]1	CP(C)c1ccc[n-]1	353.8
cyanomethyl	N#CCc1ccc[nH]1	N#CCc1ccc[n-]1	347.3
4-nitrophenyl	O=[N+]([O-])c1ccc(-c2ccc[nH]2)cc1	O=[N+]([O-])c1ccc(-c2ccc[n-]2)cc1	335.2
oxiranyl	c1c[nH]c(C2CO2)c1	c1c[n-]c(C2CO2)c1	352.9
4-fluorophenyl	Fc1ccc(-c2ccc[nH]2)cc1	Fc1ccc(-c2ccc[n-]2)cc1	346.6
formyl	O=Cc1ccc[nH]1	O=Cc1ccc[n-]1	344.8
amino	Nc1ccc[nH]1	Nc1ccc[n-]1	357.7
acetoxy	CC(=O)Oc1ccc[nH]1	CC(=O)Oc1ccc[n-]1	345.7
carboxymethyl	O=C(O)Cc1ccc[nH]1	O=C(O)Cc1ccc[n-]1	337.4
isopropenyl	C=C(C)c1ccc[nH]1	C=C(C)c1ccc[n-]1	353.5
4-methoxyphenyl	COc1ccc(-c2ccc[nH]2)cc1	COc1ccc(-c2ccc[n-]2)cc1	350.3
methylsulfonyl	CS(=O)(=O)c1ccc[nH]1	CS(=O)(=O)c1ccc[n-]1	338.2
carbamoyl	NC(=O)c1ccc[nH]1	NC(=O)c1ccc[n-]1	345.2